Effects of one substituent (computed, gas phase, 298.15 K, machine-learned potential, ±2 kJ/mol)

Bond dissociation enthalpy:

{"substituent": "formyl", "molecule": "NC(O)(S)CC=O", "product": "N[C](O)S + [CH2]C=O", "bond_dissociation_enthalpy_kj_per_mol": 319.1}
{"substituent": "tert-butyl", "molecule": "CC(C)(C)CC(N)(O)S", "product": "[CH2]C(C)(C)C + N[C](O)S", "bond_dissociation_enthalpy_kj_per_mol": 331.8}
{"substituent": "acetamido", "molecule": "CC(=O)NCC(N)(O)S", "product": "[CH2]NC(C)=O + N[C](O)S", "bond_dissociation_enthalpy_kj_per_mol": 336.2}
{"substituent": "methoxycarbonyl", "molecule": "COC(=O)CC(N)(O)S", "product": "[CH2]C(=O)OC + N[C](O)S", "bond_dissociation_enthalpy_kj_per_mol": 340.1}
{"substituent": "trifluoromethyl", "molecule": "NC(O)(S)CC(F)(F)F", "product": "N[C](O)S + [CH2]C(F)(F)F", "bond_dissociation_enthalpy_kj_per_mol": 343.8}
{"substituent": "acetoxy", "molecule": "CC(=O)OCC(N)(O)S", "product": "[CH2]OC(C)=O + N[C](O)S", "bond_dissociation_enthalpy_kj_per_mol": 345.5}
{"substituent": "H", "molecule": "CC(N)(O)S", "product": "[CH3] + N[C](O)S", "bond_dissociation_enthalpy_kj_per_mol": 348.8}
{"substituent": "fluoro", "molecule": "NC(O)(S)CF", "product": "N[C](O)S + [CH2]F", "bond_dissociation_enthalpy_kj_per_mol": 355.0}

Deprotonation enthalpy:

{"substituent": "cyano", "molecule": "CCNCC#N", "product": "CC[N-]CC#N", "deprotonation_enthalpy_kj_per_mol": 1569.0}
{"substituent": "carbamoyl", "molecule": "CCNCC(N)=O", "product": "CC[N-]CC(N)=O", "deprotonation_enthalpy_kj_per_mol": 1573.4}
{"substituent": "acetamido", "molecule": "CCNCNC(C)=O", "product": "CC[N-]CNC(C)=O", "deprotonation_enthalpy_kj_per_mol": 1578.1}
{"substituent": "formyl", "molecule": "CCNCC=O", "product": "CC[N-]CC=O", "deprotonation_enthalpy_kj_per_mol": 1581.2}
{"substituent": "trifluoromethyl", "molecule": "CCNCC(F)(F)F", "product": "CC[N-]CC(F)(F)F", "deprotonation_enthalpy_kj_per_mol": 1582.2}
{"substituent": "hydroxymethyl", "molecule": "CCNCCO", "product": "CC[N-]CCO", "deprotonation_enthalpy_kj_per_mol": 1588.0}
{"substituent": "acetyl", "molecule": "CCNCC(C)=O", "product": "CC[N-]CC(C)=O", "deprotonation_enthalpy_kj_per_mol": 1592.5}
{"substituent": "hydroxy", "molecule": "CCNCO", "product": "CC[N-]CO", "deprotonation_enthalpy_kj_per_mol": 1593.4}
{"substituent": "methoxy", "molecule": "CCNCOC", "product": "CC[N-]COC", "deprotonation_enthalpy_kj_per_mol": 1597.0}
{"substituent": "phenyl", "molecule": "CCNCc1ccccc1", "product": "CC[N-]Cc1ccccc1", "deprotonation_enthalpy_kj_per_mol": 1600.7}
{"substituent": "benzyl", "molecule": "CCNCCc1ccccc1", "product": "CC[N-]CCc1ccccc1", "deprotonation_enthalpy_kj_per_mol": 1606.9}
{"substituent": "methoxycarbonyl", "molecule": "CCNCC(=O)OC", "product": "CC[N-]CC(=O)OC", "deprotonation_enthalpy_kj_per_mol": 1608.7}
{"substituent": "aminomethyl", "molecule": "CCNCCN", "product": "CC[N-]CCN", "deprotonation_enthalpy_kj_per_mol": 1610.8}
{"substituent": "dimethylamino", "molecule": "CCNCN(C)C", "product": "CC[N-]CN(C)C", "deprotonation_enthalpy_kj_per_mol": 1612.5}
{"substituent": "ethynyl", "molecule": "C#CCNCC", "product": "C#CC[N-]CC", "deprotonation_enthalpy_kj_per_mol": 1613.5}
{"substituent": "amino", "molecule": "CCNCN", "product": "CC[N-]CN", "deprotonation_enthalpy_kj_per_mol": 1615.8}
{"substituent": "tert-butyl", "molecule": "CCNCC(C)(C)C", "product": "CC[N-]CC(C)(C)C", "deprotonation_enthalpy_kj_per_mol": 1616.4}
{"substituent": "vinyl", "molecule": "C=CCNCC", "product": "C=CC[N-]CC", "deprotonation_enthalpy_kj_per_mol": 1623.3}
{"substituent": "isopropyl", "molecule": "CCNCC(C)C", "product": "CC[N-]CC(C)C", "deprotonation_enthalpy_kj_per_mol": 1623.3}
{"substituent": "ethyl", "molecule": "CCCNCC", "product": "CCC[N-]CC", "deprotonation_enthalpy_kj_per_mol": 1627.7}
{"substituent": "cyclopropyl", "molecule": "CCNCC1CC1", "product": "CC[N-]CC1CC1", "deprotonation_enthalpy_kj_per_mol": 1629.6}
{"substituent": "methyl", "molecule": "CCNCC", "product": "CC[N-]CC", "deprotonation_enthalpy_kj_per_mol": 1632.9}
{"substituent": "H", "molecule": "CCNC", "product": "CC[N-]C", "deprotonation_enthalpy_kj_per_mol": 1642.5}

Proton affinity:

{"substituent": "nitro", "molecule": "O=[N+]([O-])c1nc2ccc(C3CC3)cc2[nH]1", "product": "O=[N+]([O-])c1[nH]c2cc(C3CC3)ccc2[nH+]1", "proton_affinity_kj_per_mol": 903.0}
{"substituent": "cyano", "molecule": "N#Cc1nc2ccc(C3CC3)cc2[nH]1", "product": "N#Cc1[nH]c2cc(C3CC3)ccc2[nH+]1", "proton_affinity_kj_per_mol": 910.6}
{"substituent": "trifluoromethyl", "molecule": "FC(F)(F)c1nc2ccc(C3CC3)cc2[nH]1", "product": "FC(F)(F)c1[nH]c2cc(C3CC3)ccc2[nH+]1", "proton_affinity_kj_per_mol": 923.4}
{"substituent": "fluoro", "molecule": "Fc1nc2ccc(C3CC3)cc2[nH]1", "product": "Fc1[nH]c2cc(C3CC3)ccc2[nH+]1", "proton_affinity_kj_per_mol": 924.4}
{"substituent": "carbamoyl", "molecule": "NC(=O)c1nc2ccc(C3CC3)cc2[nH]1", "product": "NC(=O)c1[nH]c2cc(C3CC3)ccc2[nH+]1", "proton_affinity_kj_per_mol": 927.5}
{"substituent": "formyl", "molecule": "O=Cc1nc2ccc(C3CC3)cc2[nH]1", "product": "O=Cc1[nH]c2cc(C3CC3)ccc2[nH+]1", "proton_affinity_kj_per_mol": 927.8}
{"substituent": "methylsulfonyl", "molecule": "CS(=O)(=O)c1nc2ccc(C3CC3)cc2[nH]1", "product": "CS(=O)(=O)c1[nH]c2cc(C3CC3)ccc2[nH+]1", "proton_affinity_kj_per_mol": 930.3}
{"substituent": "carboxy", "molecule": "O=C(O)c1nc2ccc(C3CC3)cc2[nH]1", "product": "O=C(O)c1[nH]c2cc(C3CC3)ccc2[nH+]1", "proton_affinity_kj_per_mol": 938.5}
{"substituent": "acetyl", "molecule": "CC(=O)c1nc2ccc(C3CC3)cc2[nH]1", "product": "CC(=O)c1[nH]c2cc(C3CC3)ccc2[nH+]1", "proton_affinity_kj_per_mol": 940.9}
{"substituent": "hydroxy", "molecule": "Oc1nc2ccc(C3CC3)cc2[nH]1", "product": "Oc1[nH]c2cc(C3CC3)ccc2[nH+]1", "proton_affinity_kj_per_mol": 942.8}
{"substituent": "chloro", "molecule": "Clc1nc2ccc(C3CC3)cc2[nH]1", "product": "Clc1[nH]c2cc(C3CC3)ccc2[nH+]1", "proton_affinity_kj_per_mol": 942.8}
{"substituent": "bromo", "molecule": "Brc1nc2ccc(C3CC3)cc2[nH]1", "product": "Brc1[nH]c2cc(C3CC3)ccc2[nH+]1", "proton_affinity_kj_per_mol": 947.0}
{"substituent": "mercapto", "molecule": "Sc1nc2ccc(C3CC3)cc2[nH]1", "product": "Sc1[nH]c2cc(C3CC3)ccc2[nH+]1", "proton_affinity_kj_per_mol": 957.9}
{"substituent": "methoxy", "molecule": "COc1nc2ccc(C3CC3)cc2[nH]1", "product": "COc1[nH]c2cc(C3CC3)ccc2[nH+]1", "proton_affinity_kj_per_mol": 960.8}
{"substituent": "methoxycarbonyl", "molecule": "COC(=O)c1nc2ccc(C3CC3)cc2[nH]1", "product": "COC(=O)c1[nH]c2cc(C3CC3)ccc2[nH+]1", "proton_affinity_kj_per_mol": 962.6}
{"substituent": "H", "molecule": "c1nc2ccc(C3CC3)cc2[nH]1", "product": "c1[nH]c2cc(C3CC3)ccc2[nH+]1", "proton_affinity_kj_per_mol": 965.2}
{"substituent": "ethynyl", "molecule": "C#Cc1nc2ccc(C3CC3)cc2[nH]1", "product": "C#Cc1[nH]c2cc(C3CC3)ccc2[nH+]1", "proton_affinity_kj_per_mol": 965.7}
{"substituent": "acetamido", "molecule": "CC(=O)Nc1nc2ccc(C3CC3)cc2[nH]1", "product": "CC(=O)Nc1[nH]c2cc(C3CC3)ccc2[nH+]1", "proton_affinity_kj_per_mol": 966.6}
{"substituent": "acetoxy", "molecule": "CC(=O)Oc1nc2ccc(C3CC3)cc2[nH]1", "product": "CC(=O)Oc1[nH]c2cc(C3CC3)ccc2[nH+]1", "proton_affinity_kj_per_mol": 969.7}
{"substituent": "methylthio", "molecule": "CSc1nc2ccc(C3CC3)cc2[nH]1", "product": "CSc1[nH]c2cc(C3CC3)ccc2[nH+]1", "proton_affinity_kj_per_mol": 969.9}
{"substituent": "vinyl", "molecule": "C=Cc1nc2ccc(C3CC3)cc2[nH]1", "product": "C=Cc1[nH]c2cc(C3CC3)ccc2[nH+]1", "proton_affinity_kj_per_mol": 976.9}
{"substituent": "hydroxymethyl", "molecule": "OCc1nc2ccc(C3CC3)cc2[nH]1", "product": "OCc1[nH]c2cc(C3CC3)ccc2[nH+]1", "proton_affinity_kj_per_mol": 978.6}
{"substituent": "methyl", "molecule": "Cc1nc2ccc(C3CC3)cc2[nH]1", "product": "Cc1[nH]c2cc(C3CC3)ccc2[nH+]1", "proton_affinity_kj_per_mol": 981.9}
{"substituent": "amino", "molecule": "Nc1nc2ccc(C3CC3)cc2[nH]1", "product": "Nc1[nH]c2cc(C3CC3)ccc2[nH+]1", "proton_affinity_kj_per_mol": 982.1}
{"substituent": "cyclopropyl", "molecule": "c1cc2nc(C3CC3)[nH]c2cc1C1CC1", "product": "c1cc2[nH+]c(C3CC3)[nH]c2cc1C1CC1", "proton_affinity_kj_per_mol": 986.5}
{"substituent": "phenyl", "molecule": "c1ccc(-c2nc3ccc(C4CC4)cc3[nH]2)cc1", "product": "c1ccc(-c2[nH]c3cc(C4CC4)ccc3[nH+]2)cc1", "proton_affinity_kj_per_mol": 988.2}
{"substituent": "ethyl", "molecule": "CCc1nc2ccc(C3CC3)cc2[nH]1", "product": "CCc1[nH]c2cc(C3CC3)ccc2[nH+]1", "proton_affinity_kj_per_mol": 988.6}
{"substituent": "isopropyl", "molecule": "CC(C)c1nc2ccc(C3CC3)cc2[nH]1", "product": "CC(C)c1[nH]c2cc(C3CC3)ccc2[nH+]1", "proton_affinity_kj_per_mol": 990.5}
{"substituent": "aminomethyl", "molecule": "NCc1nc2ccc(C3CC3)cc2[nH]1", "product": "NCc1[nH]c2cc(C3CC3)ccc2[nH+]1", "proton_affinity_kj_per_mol": 992.0}
{"substituent": "tert-butyl", "molecule": "CC(C)(C)c1nc2ccc(C3CC3)cc2[nH]1", "product": "CC(C)(C)c1[nH]c2cc(C3CC3)ccc2[nH+]1", "proton_affinity_kj_per_mol": 995.0}
{"substituent": "dimethylamino", "molecule": "CN(C)c1nc2ccc(C3CC3)cc2[nH]1", "product": "CN(C)c1[nH]c2cc(C3CC3)ccc2[nH+]1", "proton_affinity_kj_per_mol": 1004.4}